## Calculated isomers (gas phase, 298.15 K)

### C17H33ClNPS (±0.3 kcal/mol)

{"isomer": "CS[C@@H]1C[C@@]2(C(C)(C)CP(C)C)CCCC[C@@H]2C[C@H](Cl)N1", "relative_enthalpy_kcal_per_mol": 6.3}
{"isomer": "CS[C@@H]1C[C@@]2(C(C)(C)CP(C)C)CCCC[C@H]2C[C@H](Cl)N1", "relative_enthalpy_kcal_per_mol": 1.9}
{"isomer": "CS[C@@H]1C[C@@]2(C(C)(C)CP(C)C)CCCC[C@@H]2C[C@@H](Cl)N1", "relative_enthalpy_kcal_per_mol": 1.3}
{"isomer": "CS[C@@H]1C[C@]2(C(C)(C)CP(C)C)CCCC[C@@H]2C[C@@H](Cl)N1", "relative_enthalpy_kcal_per_mol": 0.0}

### C9H14N6O6S3 (±0.3 kcal/mol)

{"isomer": "CO[C@@H]1C[C@@H](C(=O)c2snnc2S(=O)(=O)NC(=O)O)S[C@@H](NN)N1", "relative_enthalpy_kcal_per_mol": 5.9}
{"isomer": "CO[C@@H]1C[C@H](C(=O)c2snnc2S(=O)(=O)NC(=O)O)S[C@@H](NN)N1", "relative_enthalpy_kcal_per_mol": 5.5}
{"isomer": "CO[C@@H]1C[C@H](C(=O)c2snnc2S(=O)(=O)NC(=O)O)S[C@H](NN)N1", "relative_enthalpy_kcal_per_mol": 4.4}
{"isomer": "CO[C@@H]1C[C@@H](C(=O)c2snnc2S(=O)(=O)NC(=O)O)S[C@H](NN)N1", "relative_enthalpy_kcal_per_mol": 0.0}

### C12H14FN3O2 (±0.3 kcal/mol)

{"isomer": "CC(=O)[C@@]1(/C=N\\c2ccncn2)CCC[C@H](F)O1", "relative_enthalpy_kcal_per_mol": 4.1}
{"isomer": "CC(=O)[C@@]1(/C=N\\c2ccncn2)CCC[C@@H](F)O1", "relative_enthalpy_kcal_per_mol": 2.9}
{"isomer": "CC(=O)[C@@]1(/C=N/c2ccncn2)CCC[C@@H](F)O1", "relative_enthalpy_kcal_per_mol": 1.7}
{"isomer": "CC(=O)[C@@]1(/C=N/c2ccncn2)CCC[C@H](F)O1", "relative_enthalpy_kcal_per_mol": 0.0}

### C10H13F3OS2 (±0.3 kcal/mol)

{"isomer": "O=C[C@@]1(C(F)(F)F)CCCS[C@H]2SCC[C@H]21", "relative_enthalpy_kcal_per_mol": 1.4}
{"isomer": "O=C[C@@]1(C(F)(F)F)CCCS[C@@H]2SCC[C@H]21", "relative_enthalpy_kcal_per_mol": 0.7}
{"isomer": "O=C[C@@]1(C(F)(F)F)CCCS[C@@H]2SCC[C@@H]21", "relative_enthalpy_kcal_per_mol": 0.4}
{"isomer": "O=C[C@@]1(C(F)(F)F)CCCS[C@H]2SCC[C@@H]21", "relative_enthalpy_kcal_per_mol": 0.0}

### C9H16O2S (±0.5 kcal/mol)

{"isomer": "C=C(CO/C=C/C(C)C)[S@@](C)=O", "relative_enthalpy_kcal_per_mol": 65.6}
{"isomer": "C=C[C@@H](CO)C[C@@H](C=C)[S@](C)=O", "relative_enthalpy_kcal_per_mol": 59.1}
{"isomer": "COCCC(=S)OCC1CCC1", "relative_enthalpy_kcal_per_mol": 53.7}
{"isomer": "CS(=O)(=O)[C@@H]1CCC[C@H]1C1CC1", "relative_enthalpy_kcal_per_mol": 34.4}
{"isomer": "CS(=O)(=O)[C@@H]1CCCC[C@H]2C[C@H]21", "relative_enthalpy_kcal_per_mol": 32.7}
{"isomer": "CS[C@@H](O)/C=C/C(=O)C(C)(C)C", "relative_enthalpy_kcal_per_mol": 25.6}
{"isomer": "CC(C)C1=CCC[C@@H]1S(C)(=O)=O", "relative_enthalpy_kcal_per_mol": 22.7}
{"isomer": "C=CCCC(=O)O[C@@H](C)CSC", "relative_enthalpy_kcal_per_mol": 19.4}
{"isomer": "CC(=O)COC(=S)CC(C)(C)C", "relative_enthalpy_kcal_per_mol": 17.9}
{"isomer": "CSCC(=O)C(=O)CC(C)(C)C", "relative_enthalpy_kcal_per_mol": 15.8}
{"isomer": "COC(=O)[C@@H]1CCC[C@H](SC)C1", "relative_enthalpy_kcal_per_mol": 2.9}
{"isomer": "CS[C@@H]1C[C@@H](C(C)(C)C)OC1=O", "relative_enthalpy_kcal_per_mol": 0.0}

### C14H23N3O3S (±0.3 kcal/mol)

{"isomer": "C[C@@H](O)O[C@@H](c1ncno1)N1CC[C@@H]1SC1CCCCC1", "relative_enthalpy_kcal_per_mol": 0.6}
{"isomer": "C[C@@H](O)O[C@@H](c1ncno1)N1CC[C@H]1SC1CCCCC1", "relative_enthalpy_kcal_per_mol": 0.4}
{"isomer": "C[C@@H](O)O[C@H](c1ncno1)N1CC[C@@H]1SC1CCCCC1", "relative_enthalpy_kcal_per_mol": 0.4}
{"isomer": "C[C@@H](O)O[C@H](c1ncno1)N1CC[C@H]1SC1CCCCC1", "relative_enthalpy_kcal_per_mol": 0.0}